Effects of one substituent, calculated (gas phase, 298.15 K, ±0.5 kcal/mol)

**Bond dissociation enthalpy**

substituent: molecule, product, bond dissociation enthalpy (kcal/mol)
fluoro: CC(C)(CF)C(F)(F)F, [CH2]C(C)(CF)C(F)(F)F + [H], 103.7
acetyl: CC(=O)CC(C)(C)C(F)(F)F, [CH2]C(C)(CC(C)=O)C(F)(F)F + [H], 103.0
bromo: CC(C)(CBr)C(F)(F)F, [CH2]C(C)(CBr)C(F)(F)F + [H], 103.4
mercapto: CC(C)(CS)C(F)(F)F, [CH2]C(C)(CS)C(F)(F)F + [H], 103.3
carboxy: CC(C)(CC(=O)O)C(F)(F)F, [CH2]C(C)(CC(=O)O)C(F)(F)F + [H], 103.2

formyl: O=Cc1cncc([N+](=O)[O-])c1, O=Cc1[c]c([N+](=O)[O-])cnc1 + [H], 117.7
chloro: O=[N+]([O-])c1cncc(Cl)c1, O=[N+]([O-])c1[c]c(Cl)cnc1 + [H], 117.2
amino: Nc1cncc([N+](=O)[O-])c1, Nc1[c]c([N+](=O)[O-])cnc1 + [H], 115.8
hydroxymethyl: O=[N+]([O-])c1cncc(CO)c1, O=[N+]([O-])c1[c]c(CO)cnc1 + [H], 115.2
carboxy: O=C(O)c1cncc([N+](=O)[O-])c1, O=C(O)c1[c]c([N+](=O)[O-])cnc1 + [H], 116.6

**Proton affinity**

substituent: molecule, product, proton affinity (kcal/mol)
formyl: CN(C)c1ccc2nc(C=O)[nH]c2c1, CN(C)c1ccc2[nH+]c(C=O)[nH]c2c1, 226.9
chloro: CN(C)c1ccc2nc(Cl)[nH]c2c1, CN(C)c1ccc2[nH+]c(Cl)[nH]c2c1, 230.3
nitro: CN(C)c1ccc2nc([N+](=O)[O-])[nH]c2c1, CN(C)c1ccc2[nH+]c([N+](=O)[O-])[nH]c2c1, 221.3
tert-butyl: CN(C)c1ccc2nc(C(C)(C)C)[nH]c2c1, CN(C)c1ccc2[nH+]c(C(C)(C)C)[nH]c2c1, 241.6
acetamido: CC(=O)Nc1nc2ccc(N(C)C)cc2[nH]1, CC(=O)Nc1[nH]c2cc(N(C)C)ccc2[nH+]1, 234.6